Conformers, computed (isolated molecules, atoms numbered as in the SMILES, hydrogens last, ±0.1 kcal/mol):

Cc1ccc(-c2ncccc2[Si](C)(C)C)cc1

conformer: shape | energy above the lowest (kcal/mol)
1: C4-C5-C6-N7 -122°; C10-C11-Si12-C13 -19° | 0.00
2: C4-C5-C6-N7 -123°; C10-C11-Si12-C13 99° | 0.03

NN[C@@H]1CCC[C@@H]2C[C@H](C(F)(F)F)CC[C@@H]21

1: H17-N1-N2-C3 -85°; N1-N2-C3-C4 -67°; C8-C9-C10-F11 -62°; N2 on C3 axial; C8 on C7 axial; C15 on C16 equatorial; C6 on C7 equatorial; C10 on C9 equatorial; C3 on C16 axial | 0.00
2: H17-N1-N2-C3 -29°; N1-N2-C3-C4 -72°; C8-C9-C10-F11 -78°; N2 on C3 equatorial; C8 on C7 equatorial; C15 on C16 axial; C6 on C7 axial; C10 on C9 axial; C3 on C16 equatorial | 0.53
3: H17-N1-N2-C3 154°; N1-N2-C3-C4 -179°; C8-C9-C10-F11 -78°; N2 on C3 equatorial; C8 on C7 equatorial; C15 on C16 axial; C6 on C7 axial; C10 on C9 axial; C3 on C16 equatorial | 1.04
4: H17-N1-N2-C3 -87°; N1-N2-C3-C4 -166°; C8-C9-C10-F11 -58° | 1.20

NN[C@@H]1CCC[C@H]2C[C@@H](C(F)(F)F)CC[C@@H]21

1: H17-N1-N2-C3 -29°; N1-N2-C3-C4 -70°; C8-C9-C10-F11 62°; N2 on C3 axial; C8 on C7 equatorial; C15 on C16 equatorial; C6 on C7 equatorial; C10 on C9 equatorial; C3 on C16 equatorial | 0.00
2: H17-N1-N2-C3 157°; N1-N2-C3-C4 -68°; C8-C9-C10-F11 -58°; N2 on C3 axial; C8 on C7 equatorial; C15 on C16 equatorial; C6 on C7 equatorial; C10 on C9 equatorial; C3 on C16 equatorial | 0.85
3: H17-N1-N2-C3 149°; N1-N2-C3-C4 -148°; C8-C9-C10-F11 -58°; N2 on C3 axial; C8 on C7 equatorial; C15 on C16 equatorial; C6 on C7 equatorial; C10 on C9 equatorial; C3 on C16 equatorial | 2.95
4: H17-N1-N2-C3 70°; N1-N2-C3-C4 -152°; C8-C9-C10-F11 62°; N2 on C3 axial; C8 on C7 equatorial; C15 on C16 equatorial; C6 on C7 equatorial; C10 on C9 equatorial; C3 on C16 equatorial | 5.71

CC(=O)O/C=C/[C@@H]1C[C@@H]1[Si](C)(C)C

1: C1-C2-O4-C5 180°; C2-O4-C5-C6 179°; C5-C6-C7-C8 -150°; C8-C9-Si10-C11 -9° | 0.00
2: C1-C2-O4-C5 -180°; C2-O4-C5-C6 -177°; C5-C6-C7-C8 -24°; C8-C9-Si10-C11 -10° | 0.13
3: C1-C2-O4-C5 180°; C2-O4-C5-C6 178°; C5-C6-C7-C8 -26°; C8-C9-Si10-C11 -136° | 0.18

CC(=O)O/C=C/[C@@H]1C[C@H]1[Si](C)(C)C

1: C1-C2-O4-C5 180°; C2-O4-C5-C6 180°; C5-C6-C7-C8 95°; C8-C9-Si10-C11 -86° | 0.00
2: C1-C2-O4-C5 179°; C2-O4-C5-C6 179°; C5-C6-C7-C8 -25°; C8-C9-Si10-C11 -90° | 0.23
3: C1-C2-O4-C5 -179°; C2-O4-C5-C6 5°; C5-C6-C7-C8 -149°; C8-C9-Si10-C11 -94° | 2.31
4: C1-C2-O4-C5 -179°; C2-O4-C5-C6 33°; C5-C6-C7-C8 -26°; C8-C9-Si10-C11 158° | 3.72
5: C1-C2-O4-C5 180°; C2-O4-C5-C6 -27°; C5-C6-C7-C8 -28°; C8-C9-Si10-C11 149° | 3.76

CC(=O)O/C=C\[C@@H]1C[C@@H]1[Si](C)(C)C

1: C1-C2-O4-C5 -179°; C2-O4-C5-C6 -177°; C5-C6-C7-C8 -155°; C8-C9-Si10-C11 104° | 0.00
2: C1-C2-O4-C5 179°; C2-O4-C5-C6 -177°; C5-C6-C7-C8 -159°; C8-C9-Si10-C11 -137° | 0.00
3: C1-C2-O4-C5 -179°; C2-O4-C5-C6 -175°; C5-C6-C7-C8 -158°; C8-C9-Si10-C11 -134° | 0.02
4: C1-C2-O4-C5 178°; C2-O4-C5-C6 178°; C5-C6-C7-C8 -157°; C8-C9-Si10-C11 -142° | 0.03
5: C1-C2-O4-C5 177°; C2-O4-C5-C6 176°; C5-C6-C7-C8 -162°; C8-C9-Si10-C11 100° | 0.06